Reaction enthalpies from bond strengths (calculated, isolated molecules, 298.15 K, bond dissociation enthalpies in kJ/mol, ±2 kJ/mol):

COc1cc(C(C)C)on1 + CCl (chloromethane) → COc1cc(C(C)(C)C)on1 + Cl (hydrogen chloride); broken C-H in COc1cc(C(C)C)on1 354.6, C-Cl in CCl (chloromethane) 349.7; formed C-C in COc1cc(C(C)(C)C)on1 316.0, H-Cl in Cl (hydrogen chloride) 431.1; ΔH 704.3 - 747.1 = -42.8 kJ/mol

CCC1C(=O)OCC1C(=O)OC + CCl (chloromethane) → CCC1C(=O)OCC1C + COC(=O)Cl; broken C-C in CCC1C(=O)OCC1C(=O)OC 384.9, C-Cl in CCl (chloromethane) 349.7; formed C-C in CCC1C(=O)OCC1C 372.2, C-Cl in COC(=O)Cl 359.7; ΔH 734.6 - 731.9 = 2.7 kJ/mol